**Tautomers, computed (gas phase, 298.15 K, ±0.4 kcal/mol)**

| tautomer A | tautomer B | ΔH (A to B) (kcal/mol) | ΔG (A to B) (kcal/mol) |
| --- | --- | --- | --- |
| C#CCC#CCC(=C)O | C#CCC#CCC(C)=O | -11.3 | -11.8 |
| C#CCC#CC=C(C)O | C#CCC#CCC(C)=O | -2.6 | -3.2 |